# Tautomers, computed (gas phase, 298.15 K, machine-learned potential, ±2 kJ/mol)

| tautomer A | tautomer B | ΔH (A to B) (kJ/mol) | ΔG (A to B) (kJ/mol) | B at equilibrium (%) |
| --- | --- | --- | --- | --- |
| Nc1nc2ccc(C(=O)O)cc2[nH]1 | N=C1N=C2C=CC(C(=O)O)C=C2N1 | 144.5 | 143.0 | <1 |
| Nc1nc2ccc(C(=O)O)cc2[nH]1 | N=C1N=c2ccc(=C(O)O)cc2N1 | 179.2 | 177.1 | <1 |
| Nc1nc2ccc(C(=O)O)cc2[nH]1 | N=c1[nH]c2ccc(C(=O)O)cc2[nH]1 | 28.6 | 27.3 | <1 |
| Nc1nc2ccc(C(=O)O)cc2[nH]1 | NC1=NC2=CC(C(=O)O)C=CC2=N1 | 127.6 | 125.8 | <1 |